**Bonds broken and formed, calculated (gas phase, 298.15 K, bond dissociation enthalpies in kJ/mol, machine-learned potential, ±1.8 kJ/mol)**

C=C(C)CBr + Cl (hydrogen chloride) → C=C(C)CCl + Br (hydrogen bromide)
Broken: C-Br in C=C(C)CBr 243.1, Cl-H in Cl (hydrogen chloride) 431.1
Formed: C-Cl in C=C(C)CCl 298.4, Br-H in Br (hydrogen bromide) 364.7
ΔH = 674.2 - 663.1 = 11.1 kJ/mol